Calculated enthalpies of isomers (gas phase, 298.15 K)

**C14H13N3O3S (±0.9 kcal/mol)**

isomer: relative enthalpy (kcal/mol)
NS(=O)(=O)c1cnccc1CCc1coc2cnccc12: 0.0
CS(=O)(=O)c1c(CC#N)cccc1COc1cnccn1: 12.9
C#Cc1conc1NS(=O)(=O)[C@H]1CCCc2ccncc21: 60.3
C#Cc1conc1S(=O)(=O)NC/C=N/c1ccc(C)cc1: 81.4

**C13H19ClF2N2O3 (±0.3 kcal/mol)**

CO[C@]1(Cl)C[C@@H](NCc2nocc2C(F)F)C[C@H]1CCO: 0.0
CO[C@]1(Cl)C[C@H](NCc2nocc2C(F)F)C[C@H]1CCO: 1.7
CO[C@]1(Cl)C[C@H](NCc2nocc2C(F)F)C[C@@H]1CCO: 2.8
CO[C@]1(Cl)C[C@@H](NCc2nocc2C(F)F)C[C@@H]1CCO: 3.0

**C9H8N2O4 (±0.7 kcal/mol)**

COC(=O)c1c(OC)cnc(O)c1C#N: 0.0
O=C(O)C/N=C/c1ccc([N+](=O)[O-])cc1: 43.9
O=C(CO)/N=C/c1ccc([N+](=O)[O-])cc1: 54.6
O=C(/C=C/[C@H](O)c1ccncc1)[N+](=O)[O-]: 70.7
C#C[C@H]1OC[C@H](C(=O)OC)c2nonc21: 87.9